Reaction enthalpies from bond strengths (computed, gas phase, 298.15 K, bond dissociation enthalpies in kcal/mol, ±0.6 kcal/mol):

CS(=O)(=O)C1CCCC(CO)O1 + hydrogen, [H][H] → CC1CCCC(S(C)(=O)=O)O1 + water, O: ΔH -21.4 kcal/mol
  broken: C-O in CS(=O)(=O)C1CCCC(CO)O1 96.1, H-H in hydrogen, [H][H] 104.1
  formed: C-H in CC1CCCC(S(C)(=O)=O)O1 103.0, O-H in water, O 118.6

CS(=O)(=O)C1CCCC(c2ccccc2)O1 + hydrogen bromide, Br → CS(=O)(=O)C1CCCC(Br)O1 + benzene, c1ccccc1: ΔH 5.3 kcal/mol
  broken: C-C in CS(=O)(=O)C1CCCC(c2ccccc2)O1 101.7, Br-H in hydrogen bromide, Br 87.2
  formed: C-Br in CS(=O)(=O)C1CCCC(Br)O1 71.0, C-H in benzene, c1ccccc1 112.6